Geometry of CC(C)c1cccc(C=O)c1, C10H12O (computed, gas phase, Å, at the energy minimum)

23
CC(C)c1cccc(C=O)c1
C 1.6546 1.6769 1.0246
C 1.4724 0.1633 0.9316
C 2.5262 -0.4529 0.0134
C 0.0757 -0.1940 0.4803
C -0.7748 -0.9291 1.3105
C -2.0633 -1.2690 0.9124
C -2.5240 -0.8743 -0.3363
C -1.6883 -0.1408 -1.1753
C -2.1858 0.2763 -2.5027
O -1.5456 0.9174 -3.3049
C -0.3990 0.1969 -0.7681
H 2.6462 1.9191 1.4064
H 1.5522 2.1376 0.0416
H 0.9117 2.1236 1.6841
H 1.6048 -0.2578 1.9312
H 3.5279 -0.2425 0.3877
H 2.4505 -0.0381 -0.9921
H 2.4037 -1.5328 -0.0582
H -0.4191 -1.2385 2.2850
H -2.7005 -1.8370 1.5749
H -3.5240 -1.1294 -0.6630
H -3.2181 -0.0434 -2.7327
H 0.2165 0.7686 -1.4504

Rotational constants (GHz): 1.590, 0.801, 0.601